Reaction enthalpies from bond strengths, computed (gas phase, 298.15 K, bond dissociation enthalpies in kJ/mol, ±2 kJ/mol)

O=CC1COCC1OC(F)(F)F + chlorine (ClCl) → FC(F)(F)OC1COCC1Cl + O=CCl: ΔH -109.4 kJ/mol
  broken: C-C in O=CC1COCC1OC(F)(F)F 341.0, Cl-Cl in chlorine (ClCl) 242.0
  formed: C-Cl in FC(F)(F)OC1COCC1Cl 345.3, C-Cl in O=CCl 347.1

O=CCN1CCC(NO)C1OC(F)(F)F + hydrogen chloride (Cl) → O=CC(Cl)N1CCC(NO)C1OC(F)(F)F + hydrogen ([H][H]): ΔH 63.8 kJ/mol
  broken: C-H in O=CCN1CCC(NO)C1OC(F)(F)F 335.2, Cl-H in hydrogen chloride (Cl) 431.1
  formed: C-Cl in O=CC(Cl)N1CCC(NO)C1OC(F)(F)F 267.1, H-H in hydrogen ([H][H]) 435.4

O=CCOc1nn[nH]n1 + water (O) → O=CCOO + c1nn[nH]n1: ΔH 261.2 kJ/mol
  broken: O-C in O=CCOc1nn[nH]n1 465.2, O-H in water (O) 496.4
  formed: O-O in O=CCOO 190.4, C-H in c1nn[nH]n1 510.0